Calculated conformers (gas phase, atoms numbered as in the SMILES, hydrogens last, from a machine-learned potential, ±0.1 kcal/mol)

C=C[C@@H](N/C=C/[Si](C)(C)C)SC

{"conformer": "1", "shape": "C1-C2-C3-N4 -11°; C2-C3-N4-C5 -81°; C3-N4-C5-C6 17°; C5-C6-Si7-C8 2°; C2-C3-S11-C12 -57°", "energy_above_the_lowest_kcal_per_mol": 0.00}
{"conformer": "2", "shape": "C1-C2-C3-N4 -3°; C2-C3-N4-C5 -88°; C3-N4-C5-C6 10°; C5-C6-Si7-C8 0°; C2-C3-S11-C12 162°", "energy_above_the_lowest_kcal_per_mol": 0.25}
{"conformer": "3", "shape": "C1-C2-C3-N4 4°; C2-C3-N4-C5 -166°; C3-N4-C5-C6 10°; C5-C6-Si7-C8 3°; C2-C3-S11-C12 -68°", "energy_above_the_lowest_kcal_per_mol": 0.54}
{"conformer": "4", "shape": "C1-C2-C3-N4 -21°; C2-C3-N4-C5 -159°; C3-N4-C5-C6 -15°; C5-C6-Si7-C8 -3°; C2-C3-S11-C12 -67°", "energy_above_the_lowest_kcal_per_mol": 0.91}

C=C[C@@H](N/C=C\[Si](C)(C)C)SC

{"conformer": "1", "shape": "C1-C2-C3-N4 1°; C2-C3-N4-C5 -78°; C3-N4-C5-C6 159°; C5-C6-Si7-C8 -60°; C2-C3-S11-C12 168°", "energy_above_the_lowest_kcal_per_mol": 0.00}
{"conformer": "2", "shape": "C1-C2-C3-N4 -17°; C2-C3-N4-C5 -172°; C3-N4-C5-C6 155°; C5-C6-Si7-C8 109°; C2-C3-S11-C12 -66°", "energy_above_the_lowest_kcal_per_mol": 0.52}
{"conformer": "3", "shape": "C1-C2-C3-N4 -18°; C2-C3-N4-C5 -172°; C3-N4-C5-C6 155°; C5-C6-Si7-C8 18°; C2-C3-S11-C12 -66°", "energy_above_the_lowest_kcal_per_mol": 0.64}
{"conformer": "4", "shape": "C1-C2-C3-N4 119°; C2-C3-N4-C5 -73°; C3-N4-C5-C6 152°; C5-C6-Si7-C8 109°; C2-C3-S11-C12 175°", "energy_above_the_lowest_kcal_per_mol": 1.39}
{"conformer": "5", "shape": "C1-C2-C3-N4 -145°; C2-C3-N4-C5 48°; C3-N4-C5-C6 153°; C5-C6-Si7-C8 60°; C2-C3-S11-C12 -69°", "energy_above_the_lowest_kcal_per_mol": 1.58}